Conformers of C=COCc1ccc(C)cc1 (computed, isolated molecules, atoms numbered as in the SMILES, hydrogens last, ±0.1 kcal/mol)

conformer	shape	energy above the lowest (kcal/mol)
1	C1-C2-O3-C4 0°; C2-O3-C4-C5 180°; O3-C4-C5-C6 -89°	0.00
2	C1-C2-O3-C4 3°; C2-O3-C4-C5 -74°; O3-C4-C5-C6 147°	0.12
3	C1-C2-O3-C4 177°; C2-O3-C4-C5 -68°; O3-C4-C5-C6 140°	1.55
4	C1-C2-O3-C4 -172°; C2-O3-C4-C5 -174°; O3-C4-C5-C6 -134°	2.38